Bond dissociation enthalpy by substituent, calculated (gas phase, 298.15 K, from a machine-learned potential, ±0.7 kcal/mol)

substituent      molecule                       product                                bond dissociation enthalpy (kcal/mol)
dimethylamino    CN(C)c1ccc2ccc(S)nc2c1         CN(C)c1[c]cc2ccc(S)nc2c1 + [H]         111.2
tert-butyl       CC(C)(C)c1ccc2ccc(S)nc2c1      CC(C)(C)c1[c]cc2ccc(S)nc2c1 + [H]      111.7
carbamoyl        NC(=O)c1ccc2ccc(S)nc2c1        NC(=O)c1[c]cc2ccc(S)nc2c1 + [H]        112.3
isopropyl        CC(C)c1ccc2ccc(S)nc2c1         CC(C)c1[c]cc2ccc(S)nc2c1 + [H]         112.4
cyclopropyl      Sc1ccc2ccc(C3CC3)cc2n1         Sc1ccc2c[c]c(C3CC3)cc2n1 + [H]         112.4
vinyl            C=Cc1ccc2ccc(S)nc2c1           C=Cc1[c]cc2ccc(S)nc2c1 + [H]           112.6
phenyl           Sc1ccc2ccc(-c3ccccc3)cc2n1     Sc1ccc2c[c]c(-c3ccccc3)cc2n1 + [H]     112.9
ethyl            CCc1ccc2ccc(S)nc2c1            CCc1[c]cc2ccc(S)nc2c1 + [H]            112.9
methyl           Cc1ccc2ccc(S)nc2c1             Cc1[c]cc2ccc(S)nc2c1 + [H]             113.0
aminomethyl      NCc1ccc2ccc(S)nc2c1            NCc1[c]cc2ccc(S)nc2c1 + [H]            113.1
H                Sc1ccc2ccccc2n1                Sc1ccc2c[c]ccc2n1 + [H]                113.2
benzyl           Sc1ccc2ccc(Cc3ccccc3)cc2n1     Sc1ccc2c[c]c(Cc3ccccc3)cc2n1 + [H]     113.5
acetyl           CC(=O)c1ccc2ccc(S)nc2c1        CC(=O)c1[c]cc2ccc(S)nc2c1 + [H]        113.5
amino            Nc1ccc2ccc(S)nc2c1             Nc1[c]cc2ccc(S)nc2c1 + [H]             113.5
mercapto         Sc1ccc2ccc(S)nc2c1             Sc1[c]cc2ccc(S)nc2c1 + [H]             113.5
acetamido        CC(=O)Nc1ccc2ccc(S)nc2c1       CC(=O)Nc1[c]cc2ccc(S)nc2c1 + [H]       113.7
methylthio       CSc1ccc2ccc(S)nc2c1            CSc1[c]cc2ccc(S)nc2c1 + [H]            113.8
hydroxymethyl    OCc1ccc2ccc(S)nc2c1            OCc1[c]cc2ccc(S)nc2c1 + [H]            114.0
acetoxy          CC(=O)Oc1ccc2ccc(S)nc2c1       CC(=O)Oc1[c]cc2ccc(S)nc2c1 + [H]       114.3
hydroxy          Oc1ccc2ccc(S)nc2c1             Oc1[c]cc2ccc(S)nc2c1 + [H]             114.5
ethynyl          C#Cc1ccc2ccc(S)nc2c1           C#Cc1[c]cc2ccc(S)nc2c1 + [H]           114.5
bromo            Sc1ccc2ccc(Br)cc2n1            Sc1ccc2c[c]c(Br)cc2n1 + [H]            114.6
methoxycarbonyl  COC(=O)c1ccc2ccc(S)nc2c1       COC(=O)c1[c]cc2ccc(S)nc2c1 + [H]       114.6
methoxy          COc1ccc2ccc(S)nc2c1            COc1[c]cc2ccc(S)nc2c1 + [H]            114.6
trifluoromethyl  FC(F)(F)c1ccc2ccc(S)nc2c1      FC(F)(F)c1[c]cc2ccc(S)nc2c1 + [H]      114.7
carboxy          O=C(O)c1ccc2ccc(S)nc2c1        O=C(O)c1[c]cc2ccc(S)nc2c1 + [H]        114.8
methylsulfonyl   CS(=O)(=O)c1ccc2ccc(S)nc2c1    CS(=O)(=O)c1[c]cc2ccc(S)nc2c1 + [H]    114.9
chloro           Sc1ccc2ccc(Cl)cc2n1            Sc1ccc2c[c]c(Cl)cc2n1 + [H]            115.0
formyl           O=Cc1ccc2ccc(S)nc2c1           O=Cc1[c]cc2ccc(S)nc2c1 + [H]           115.0
cyano            N#Cc1ccc2ccc(S)nc2c1           N#Cc1[c]cc2ccc(S)nc2c1 + [H]           115.1
fluoro           Fc1ccc2ccc(S)nc2c1             Fc1[c]cc2ccc(S)nc2c1 + [H]             115.6
nitro            O=[N+]([O-])c1ccc2ccc(S)nc2c1  O=[N+]([O-])c1[c]cc2ccc(S)nc2c1 + [H]  116.0

substituent      molecule                               product                                        bond dissociation enthalpy (kcal/mol)
tert-butyl       CC(C)(C)CC(=O)Nc1cccc(C(C)(C)C)c1      CC(C)(C)CC(=O)Nc1[c]c(C(C)(C)C)ccc1 + [H]      111.4
acetyl           CC(=O)CC(=O)Nc1cccc(C(C)(C)C)c1        CC(=O)CC(=O)Nc1[c]c(C(C)(C)C)ccc1 + [H]        111.6
isopropyl        CC(C)CC(=O)Nc1cccc(C(C)(C)C)c1         CC(C)CC(=O)Nc1[c]c(C(C)(C)C)ccc1 + [H]         111.6
ethyl            CCCC(=O)Nc1cccc(C(C)(C)C)c1            CCCC(=O)Nc1[c]c(C(C)(C)C)ccc1 + [H]            111.6
formyl           CC(C)(C)c1cccc(NC(=O)CC=O)c1           CC(C)(C)c1[c]c(NC(=O)CC=O)ccc1 + [H]           111.6
methoxycarbonyl  COC(=O)CC(=O)Nc1cccc(C(C)(C)C)c1       COC(=O)CC(=O)Nc1[c]c(C(C)(C)C)ccc1 + [H]       111.6
methyl           CCC(=O)Nc1cccc(C(C)(C)C)c1             CCC(=O)Nc1[c]c(C(C)(C)C)ccc1 + [H]             111.7
hydroxymethyl    CC(C)(C)c1cccc(NC(=O)CCO)c1            CC(C)(C)c1[c]c(NC(=O)CCO)ccc1 + [H]            111.7
H                CC(=O)Nc1cccc(C(C)(C)C)c1              CC(=O)Nc1[c]c(C(C)(C)C)ccc1 + [H]              111.7
cyclopropyl      CC(C)(C)c1cccc(NC(=O)CC2CC2)c1         CC(C)(C)c1[c]c(NC(=O)CC2CC2)ccc1 + [H]         111.7
carbamoyl        CC(C)(C)c1cccc(NC(=O)CC(N)=O)c1        CC(C)(C)c1[c]c(NC(=O)CC(N)=O)ccc1 + [H]        111.7
acetamido        CC(=O)NCC(=O)Nc1cccc(C(C)(C)C)c1       CC(=O)NCC(=O)Nc1[c]c(C(C)(C)C)ccc1 + [H]       111.7
carboxy          CC(C)(C)c1cccc(NC(=O)CC(=O)O)c1        CC(C)(C)c1[c]c(NC(=O)CC(=O)O)ccc1 + [H]        111.7
vinyl            C=CCC(=O)Nc1cccc(C(C)(C)C)c1           C=CCC(=O)Nc1[c]c(C(C)(C)C)ccc1 + [H]           111.7
acetoxy          CC(=O)OCC(=O)Nc1cccc(C(C)(C)C)c1       CC(=O)OCC(=O)Nc1[c]c(C(C)(C)C)ccc1 + [H]       111.7
trifluoromethyl  CC(C)(C)c1cccc(NC(=O)CC(F)(F)F)c1      CC(C)(C)c1[c]c(NC(=O)CC(F)(F)F)ccc1 + [H]      111.8
aminomethyl      CC(C)(C)c1cccc(NC(=O)CCN)c1            CC(C)(C)c1[c]c(NC(=O)CCN)ccc1 + [H]            111.8
methylsulfonyl   CC(C)(C)c1cccc(NC(=O)CS(C)(=O)=O)c1    CC(C)(C)c1[c]c(NC(=O)CS(C)(=O)=O)ccc1 + [H]    111.8
ethynyl          C#CCC(=O)Nc1cccc(C(C)(C)C)c1           C#CCC(=O)Nc1[c]c(C(C)(C)C)ccc1 + [H]           111.8
methylthio       CSCC(=O)Nc1cccc(C(C)(C)C)c1            CSCC(=O)Nc1[c]c(C(C)(C)C)ccc1 + [H]            111.8
mercapto         CC(C)(C)c1cccc(NC(=O)CS)c1             CC(C)(C)c1[c]c(NC(=O)CS)ccc1 + [H]             111.8
bromo            CC(C)(C)c1cccc(NC(=O)CBr)c1            CC(C)(C)c1[c]c(NC(=O)CBr)ccc1 + [H]            111.8
cyano            CC(C)(C)c1cccc(NC(=O)CC#N)c1           CC(C)(C)c1[c]c(NC(=O)CC#N)ccc1 + [H]           111.8
methoxy          COCC(=O)Nc1cccc(C(C)(C)C)c1            COCC(=O)Nc1[c]c(C(C)(C)C)ccc1 + [H]            111.8
chloro           CC(C)(C)c1cccc(NC(=O)CCl)c1            CC(C)(C)c1[c]c(NC(=O)CCl)ccc1 + [H]            111.8
dimethylamino    CN(C)CC(=O)Nc1cccc(C(C)(C)C)c1         CN(C)CC(=O)Nc1[c]c(C(C)(C)C)ccc1 + [H]         111.9
nitro            CC(C)(C)c1cccc(NC(=O)C[N+](=O)[O-])c1  CC(C)(C)c1[c]c(NC(=O)C[N+](=O)[O-])ccc1 + [H]  111.9
amino            CC(C)(C)c1cccc(NC(=O)CN)c1             CC(C)(C)c1[c]c(NC(=O)CN)ccc1 + [H]             111.9
fluoro           CC(C)(C)c1cccc(NC(=O)CF)c1             CC(C)(C)c1[c]c(NC(=O)CF)ccc1 + [H]             112.0
hydroxy          CC(C)(C)c1cccc(NC(=O)CO)c1             CC(C)(C)c1[c]c(NC(=O)CO)ccc1 + [H]             112.3